Conformers, calculated (isolated molecules, atoms numbered as in the SMILES, hydrogens last, machine-learned potential, ±0.1 kcal/mol)

C#C[C@H]1CCCC[C@](S)(NN)C1:

| conformer | shape | ΔE (kcal/mol) |
| --- | --- | --- |
| 1 | C7-C8-S9-H23 169°; C7-C8-N10-N11 61°; C8-N10-N11-H25 -83° | 0.00 |
| 2 | C7-C8-S9-H23 175°; C7-C8-N10-N11 173°; C8-N10-N11-H25 -89° | 1.14 |
| 3 | C7-C8-S9-H23 -50°; C7-C8-N10-N11 62°; C8-N10-N11-H25 86° | 1.68 |
| 4 | C7-C8-S9-H23 154°; C7-C8-N10-N11 167°; C8-N10-N11-H25 82° | 2.14 |
| 5 | C7-C8-S9-H23 -37°; C7-C8-N10-N11 66°; C8-N10-N11-H25 -79° | 2.45 |

C#C[C@H]1CCCC[C@@]1(C)[P@@](C)CC(C)=O:

| conformer | shape | ΔE (kcal/mol) |
| --- | --- | --- |
| 1 | C7-C8-P10-C11 -148°; C8-P10-C12-C13 -168°; P10-C12-C13-C14 -78°; C2 on C3 equatorial; C9 on C8 equatorial; P10 on C8 axial | 0.00 |
| 2 | C7-C8-P10-C11 -71°; C8-P10-C12-C13 171°; P10-C12-C13-C14 -88°; C2 on C3 axial; C9 on C8 axial; P10 on C8 equatorial | 0.13 |
| 3 | C7-C8-P10-C11 173°; C8-P10-C12-C13 175°; P10-C12-C13-C14 -86°; C2 on C3 axial; C9 on C8 axial; P10 on C8 equatorial | 0.51 |
| 4 | C7-C8-P10-C11 -145°; C8-P10-C12-C13 -64°; P10-C12-C13-C14 -98°; C2 on C3 equatorial; C9 on C8 equatorial; P10 on C8 axial | 1.24 |

C#C[C@H]1CCCC[C@]1(NC=C)OC:

| conformer | shape | ΔE (kcal/mol) |
| --- | --- | --- |
| 1 | C7-C8-N9-C10 178°; C8-N9-C10-C11 -146°; C7-C8-O12-C13 57°; C2 on C3 axial; N9 on C8 equatorial; O12 on C8 axial | 0.00 |
| 2 | C7-C8-N9-C10 -58°; C8-N9-C10-C11 -23°; C7-C8-O12-C13 175°; C2 on C3 axial; N9 on C8 equatorial; O12 on C8 axial | 0.92 |
| 3 | C7-C8-N9-C10 -39°; C8-N9-C10-C11 -161°; C7-C8-O12-C13 74°; C2 on C3 equatorial; N9 on C8 axial; O12 on C8 equatorial | 1.58 |
| 4 | C7-C8-N9-C10 24°; C8-N9-C10-C11 154°; C7-C8-O12-C13 59°; C2 on C3 axial; N9 on C8 equatorial; O12 on C8 axial | 2.45 |

C#C[C@H]1CCCC[C@H]1C(=O)C(F)F:

| conformer | shape | ΔE (kcal/mol) |
| --- | --- | --- |
| 1 | C7-C8-C9-O10 -3°; C8-C9-C11-F12 159°; C2 on C3 axial; C9 on C8 equatorial | 0.00 |
| 2 | C7-C8-C9-O10 136°; C8-C9-C11-F12 78°; C2 on C3 axial; C9 on C8 equatorial | 0.51 |
| 3 | C7-C8-C9-O10 179°; C8-C9-C11-F12 -176°; C2 on C3 axial; C9 on C8 equatorial | 3.41 |
| 4 | C7-C8-C9-O10 -107°; C8-C9-C11-F12 -42°; C2 on C3 axial; C9 on C8 equatorial | 4.33 |
| 5 | C7-C8-C9-O10 12°; C8-C9-C11-F12 -19° | 5.64 |

C#C[C@H]1CCCC[C@@H]1C(=O)C(F)F:

| conformer | shape | ΔE (kcal/mol) |
| --- | --- | --- |
| 1 | C7-C8-C9-O10 -75°; C8-C9-C11-F12 60°; C2 on C3 equatorial; C9 on C8 equatorial | 0.00 |
| 2 | C7-C8-C9-O10 -127°; C8-C9-C11-F12 34°; C2 on C3 axial; C9 on C8 axial | 0.76 |
| 3 | C7-C8-C9-O10 88°; C8-C9-C11-F12 49°; C2 on C3 equatorial; C9 on C8 equatorial | 1.87 |
| 4 | C7-C8-C9-O10 -41°; C8-C9-C11-F12 52°; C2 on C3 axial; C9 on C8 axial | 2.19 |

C#C[C@H]1CCCC[C@H]1CNc1nc(CNc2cnccn2)[nH]c1C:

| conformer | shape | ΔE (kcal/mol) |
| --- | --- | --- |
| 1 | C7-C8-C9-N10 -68°; C8-C9-N10-C11 84°; C9-N10-C11-N12 38°; N12-C13-C14-N15 -121°; C13-C14-N15-C16 -174°; C2 on C3 equatorial; C9 on C8 axial | 0.00 |
| 2 | C7-C8-C9-N10 -170°; C8-C9-N10-C11 81°; C9-N10-C11-N12 -8°; N12-C13-C14-N15 -104°; C13-C14-N15-C16 -73°; hydrogen bond N22-H···N21 2.26 Å | 0.49 |
| 3 | C7-C8-C9-N10 -56°; C8-C9-N10-C11 -60°; C9-N10-C11-N12 -40°; N12-C13-C14-N15 -101°; C13-C14-N15-C16 -73°; hydrogen bond N22-H···N21 2.29 Å | 0.73 |
| 4 | C7-C8-C9-N10 -150°; C8-C9-N10-C11 179°; C9-N10-C11-N12 -35°; N12-C13-C14-N15 -168°; C13-C14-N15-C16 86°; C2 on C3 equatorial; C9 on C8 axial | 0.77 |
| 5 | C7-C8-C9-N10 -67°; C8-C9-N10-C11 172°; C9-N10-C11-N12 -13°; N12-C13-C14-N15 -98°; C13-C14-N15-C16 -70°; C2 on C3 equatorial; C9 on C8 axial | 1.10 |